Calculated vibrations (isolated molecules, harmonic):

ONc1scc2cccc(CO[C@H]3CC[C@H]4CCC[C@H]4C3)c12, C18H23NO2S:

Vibrational wavenumbers, cm⁻¹: 14, 22, 31, 47, 67, 95, 119, 151, 171, 182, 194, 224, 255, 266, 270, 292, 311, 320, 355, 368, 402, 411, 462, 464, 479, 497, 538, 550, 560, 580, 585, 630, 654, 666, 694, 724, 751, 771, 789, 798, 806, 839, 871, 875, 885, 893, 904, 907, 930, 948, 963, 965, 977, 996, 998, 1016, 1044, 1054, 1059, 1072, 1079, 1093, 1094, 1103, 1111, 1131, 1171, 1180, 1184, 1201, 1226, 1243, 1253, 1260, 1264, 1278, 1296, 1304, 1312, 1318, 1340, 1344, 1352, 1365, 1369, 1377, 1386, 1387, 1396, 1401, 1402, 1411, 1429, 1454, 1473, 1481, 1490, 1494, 1495, 1508, 1510, 1517, 1525, 1555, 1586, 1659, 2973, 2989, 3000, 3025, 3028, 3033, 3039, 3048, 3052, 3059, 3061, 3074, 3075, 3084, 3088, 3101, 3117, 3172, 3183, 3201, 3254, 3437, 3823
Zero-point energy: 10.445 eV
Entropy at 298.15 K (vibrations below 60 cm^-1 counted as 60): 598.6 J/(mol K)
Rotational constants (GHz): 0.452, 0.165, 0.136

ONc1scc2cccc(CO[C@H]3CC[C@H]4CCC[C@@H]4C3)c12, C18H23NO2S:

Vibrational wavenumbers, cm⁻¹: 17, 30, 49, 73, 86, 113, 115, 155, 170, 179, 204, 232, 251, 275, 299, 327, 340, 360, 377, 401, 420, 449, 460, 490, 494, 513, 534, 547, 575, 588, 615, 624, 652, 667, 698, 713, 767, 769, 778, 795, 813, 842, 847, 856, 889, 895, 908, 914, 928, 934, 943, 962, 980, 990, 993, 1022, 1028, 1043, 1052, 1066, 1091, 1094, 1104, 1120, 1126, 1145, 1157, 1176, 1178, 1190, 1200, 1218, 1238, 1265, 1270, 1276, 1289, 1304, 1317, 1326, 1328, 1339, 1351, 1360, 1376, 1380, 1385, 1388, 1397, 1400, 1409, 1413, 1419, 1444, 1476, 1478, 1488, 1491, 1492, 1500, 1507, 1521, 1548, 1557, 1583, 1660, 2965, 3003, 3006, 3018, 3023, 3028, 3034, 3036, 3041, 3063, 3079, 3080, 3086, 3095, 3104, 3113, 3130, 3167, 3184, 3202, 3246, 3540, 3609
Zero-point energy: 10.460 eV
Entropy at 298.15 K (vibrations below 60 cm^-1 counted as 60): 586.5 J/(mol K)
Rotational constants (GHz): 0.460, 0.183, 0.160

ONc1scc2cccc(CO[C@H]3CC[C@@H]4CCC[C@H]4C3)c12, C18H23NO2S:

Vibrational wavenumbers, cm⁻¹: 15, 26, 33, 61, 71, 99, 120, 163, 167, 180, 188, 218, 253, 265, 284, 301, 324, 337, 350, 363, 400, 416, 450, 466, 485, 494, 511, 520, 548, 556, 584, 602, 638, 646, 655, 673, 753, 768, 785, 794, 811, 844, 877, 883, 891, 906, 913, 919, 925, 960, 961, 977, 978, 997, 1005, 1024, 1047, 1051, 1068, 1074, 1093, 1095, 1110, 1121, 1135, 1150, 1170, 1177, 1178, 1210, 1217, 1245, 1254, 1269, 1273, 1284, 1291, 1308, 1310, 1322, 1324, 1332, 1344, 1351, 1370, 1373, 1381, 1386, 1395, 1396, 1405, 1409, 1416, 1455, 1478, 1486, 1492, 1494, 1499, 1501, 1503, 1521, 1524, 1556, 1583, 1657, 2968, 2982, 2995, 3014, 3017, 3022, 3031, 3035, 3040, 3064, 3071, 3085, 3087, 3088, 3091, 3097, 3114, 3169, 3183, 3201, 3254, 3408, 3824
Zero-point energy: 10.437 eV
Entropy at 298.15 K (vibrations below 60 cm^-1 counted as 60): 598.0 J/(mol K)
Rotational constants (GHz): 0.385, 0.166, 0.162